Electron affinities of radicals, calculated (isolated molecules, 298.15 K, ±0.5 kcal/mol)

radical,anion,electron affinity (kcal/mol)
[NH]S(=O)(=O)c1cnn[nH]1,[NH-]S(=O)(=O)c1cnn[nH]1,92.9
NS(=O)(=O)C1=CN=N[N]1,NS(=O)(=O)c1cnn[n-]1,104.1
COOCCC[NH],COOCCC[NH-],22.3